Calculated reaction energies (gas phase, 298.15 K, ±3 kJ/mol):

| reaction | reaction enthalpy (kJ/mol) | ΔG (kJ/mol) |
| --- | --- | --- |
| COC(=O)CC(=O)C=CC[N+](=O)[O-] + methane (C) = CC=CC[N+](=O)[O-] + COC(=O)CC=O | 36 | 20 |
| COC(=O)CC(=O)C=CC[N+](=O)[O-] + methanol (CO) = COC(=O)CC(O)(C=CC[N+](=O)[O-])OC | -52 | 4 |